**Tautomeric equilibria (computed, isolated molecules, 298.15 K, machine-learned potential, ±0.4 kcal/mol)**

{"tautomer_a": "O=C(O)c1cccc(CC[N+](=O)[O-])c1", "tautomer_b": "O=C(O)c1cccc(CC=[N+]([O-])O)c1", "delta_h_a_to_b_kcal_per_mol": 11.8, "delta_g_a_to_b_kcal_per_mol": 11.6}
{"tautomer_a": "COc1noc(S)n1", "tautomer_b": "COc1nc(=S)o[nH]1", "delta_h_a_to_b_kcal_per_mol": 9.4, "delta_g_a_to_b_kcal_per_mol": 9.7}
{"tautomer_a": "COc1noc(S)n1", "tautomer_b": "COc1noc(=S)[nH]1", "delta_h_a_to_b_kcal_per_mol": -0.3, "delta_g_a_to_b_kcal_per_mol": -0.1}
{"tautomer_a": "CC(=O)c1ccc(-c2ccccc2)nc1", "tautomer_b": "C=C(O)c1ccc(-c2ccccc2)nc1", "delta_h_a_to_b_kcal_per_mol": 12.1, "delta_g_a_to_b_kcal_per_mol": 12.4}
{"tautomer_a": "O=[N+]([O-])c1cc[nH]c1", "tautomer_b": "O=[N+]([O-])C1C=CN=C1", "delta_h_a_to_b_kcal_per_mol": 23.2, "delta_g_a_to_b_kcal_per_mol": 22.7}
{"tautomer_a": "O=[N+]([O-])c1cc[nH]c1", "tautomer_b": "[O-][N+](O)=C1C=CN=C1", "delta_h_a_to_b_kcal_per_mol": 23.9, "delta_g_a_to_b_kcal_per_mol": 23.7}
{"tautomer_a": "CCc1cc(-c2ccccc2)ccn1", "tautomer_b": "CC=C1C=C(c2ccccc2)C=CN1", "delta_h_a_to_b_kcal_per_mol": 21.1, "delta_g_a_to_b_kcal_per_mol": 20.7}
{"tautomer_a": "CC(=O)C=CC1CO1", "tautomer_b": "C=C(O)C=CC1CO1", "delta_h_a_to_b_kcal_per_mol": 9.8, "delta_g_a_to_b_kcal_per_mol": 10.4}